## Acidities of COC(=O)CP(C)(C)=O (computed, isolated molecules, 298.15 K, machine-learned potential, ±2 kJ/mol)

| ion formed | atom | deprotonation enthalpy (kJ/mol) |
| --- | --- | --- |
| COC(=O)[CH-]P(C)(C)=O | C | 1454 |